## Computed proton affinities (gas phase, 298.15 K, machine-learned potential, ±2 kJ/mol)

### CC(=O)OC(CC(C)(C)C)Oc1ccccc1

| ion formed | atom | proton affinity (kJ/mol) |
| --- | --- | --- |
| CC(=[OH+])OC(CC(C)(C)C)Oc1ccccc1 | O | 868 |
| CC(=O)OC(CC(C)(C)C)[OH+]c1ccccc1 | O | 841 |

### CC(=O)OC(CC(C)C)C(C)C

| ion formed | atom | proton affinity (kJ/mol) |
| --- | --- | --- |
| CC(=[OH+])OC(CC(C)C)C(C)C | O | 855 |
| CC(=O)[OH+]C(CC(C)C)C(C)C | O | 784 |

### CC(=O)OC(CC(F)(F)F)c1cccs1

| ion formed | atom | proton affinity (kJ/mol) |
| --- | --- | --- |
| CC(=[OH+])OC(CC(F)(F)F)c1cccs1 | O | 834 |
| CC(=O)[OH+]C(CC(F)(F)F)c1cccs1 | O | 767 |

### CC(=O)OC(CC(N)=O)C1CCC1

| ion formed | atom | proton affinity (kJ/mol) |
| --- | --- | --- |
| CC(=O)OC(CC(N)=[OH+])C1CCC1 | O | 934 |

### CC(=O)OC(CC1CC1)C(F)(F)F

| ion formed | atom | proton affinity (kJ/mol) |
| --- | --- | --- |
| CC(=[OH+])OC(CC1CC1)C(F)(F)F | O | 807 |
| CC(=O)[OH+]C(CC1CC1)C(F)(F)F | O | 751 |

### CC(=O)OC(CC1CC1)N(C)C

| ion formed | atom | proton affinity (kJ/mol) |
| --- | --- | --- |
| CC(=O)OC(CC1CC1)[NH+](C)C | N | 962 |

### CC(=O)OC(CC1CC1)[Si](C)(C)C

| ion formed | atom | proton affinity (kJ/mol) |
| --- | --- | --- |
| CC(=[OH+])OC(CC1CC1)[Si](C)(C)C | O | 868 |
| CC(=O)[OH+]C(CC1CC1)[Si](C)(C)C | O | 801 |

### CC(=O)OC(CC1CCC1)B(O)O

| ion formed | atom | proton affinity (kJ/mol) |
| --- | --- | --- |
| CC(=[OH+])OC(CC1CCC1)B(O)O | O | 855 |
| CC(=O)[OH+]C(CC1CCC1)B(O)O | O | 801 |
| CC(=O)OC(CC1CCC1)B(O)[OH2+] | O | 768 |